Calculated isomers (gas phase, 298.15 K):

**C12H13N3O3S (±1.2 kJ/mol)**

isomer,ΔH relative to the lowest isomer listed (kJ/mol)
OCCc1nsc(/C(=N/O)[C@H](O)c2ccccc2)n1,0
OCCc1nsc(/C(=N\O)[C@H](O)c2ccccc2)n1,1

**C18H27NO3 (±1.3 kJ/mol)**

isomer,ΔH relative to the lowest isomer listed (kJ/mol)
CN[C@H](OC)C(C)(C)c1cccc2c1C[C@@H](C(=O)OC)CC2,0
CN[C@H](OC)C(C)(C)c1cccc2c1C[C@H](C(=O)OC)CC2,3

**C3H6BrNO (±1.2 kJ/mol)**

isomer,ΔH relative to the lowest isomer listed (kJ/mol)
C[C@H](Br)C(N)=O,0
NC(=O)CCBr,4
NCCC(=O)Br,58
N[C@H](C=O)CBr,100
COC(=N)CBr,104
O=CCNCBr,110
OC/N=C/CBr,139
OC[N@]1C[C@@H]1Br,212

**C10H24N3P (±3 kJ/mol)**

isomer,ΔH relative to the lowest isomer listed (kJ/mol)
CP(C)CC(C)(C)[C@]1(N)CCNCN1,0
CP(C)N(N)[C@]1(C(C)(C)C)CCCN1,62

**C8H10N2O (±0.9 kJ/mol)**

isomer,ΔH relative to the lowest isomer listed (kJ/mol)
N[C@H]1N[C@@H]1Oc1ccccc1,0
N[C@H]1N[C@H]1Oc1ccccc1,0

**C6H9FO (±0.8 kJ/mol)**

isomer,ΔH relative to the lowest isomer listed (kJ/mol)
C[C@H]1CC[C@H](F)C1=O,0
C[C@H]1CC[C@@H](F)C1=O,1